Computed conformers of COCc1ncns1 (gas phase, atoms numbered as in the SMILES, hydrogens last, ±0.1 kcal/mol):

conformer: shape, energy above the lowest (kcal/mol)
1: C1-O2-C3-C4 179°; O2-C3-C4-N5 -179°, 0.00
2: C1-O2-C3-C4 -80°; O2-C3-C4-N5 159°, 0.49
3: C1-O2-C3-C4 -67°; O2-C3-C4-N5 -66°, 2.65

14
COCc1ncns1 conformer 1, 0.00 kcal/mol
C 2.1483 1.3255 -0.8329
O 0.8021 1.0585 -0.5031
C 0.6292 -0.2606 -0.0542
C -0.8091 -0.4423 0.2892
N -1.3187 -1.5529 0.7561
C -2.6533 -1.3518 0.9578
N -3.1881 -0.1859 0.6818
S -1.9828 0.7874 0.1193
H 2.1982 2.3577 -1.1639
H 2.7972 1.1910 0.0366
H 2.4918 0.6692 -1.6370
H 0.9122 -0.9838 -0.8272
H 1.2398 -0.4615 0.8330
H -3.2668 -2.1507 1.3446

14
COCc1ncns1 conformer 2, 0.49 kcal/mol
C -2.2421 0.0212 0.0825
O -1.3917 1.1525 0.1463
C -0.2594 1.0156 -0.6753
C 0.7991 0.1756 -0.0259
N 1.7586 -0.4431 -0.6634
C 2.5496 -1.0665 0.2595
N 2.2614 -0.9770 1.5360
S 0.9087 -0.0423 1.6686
H -3.0649 0.2065 0.7653
H -2.6308 -0.1104 -0.9301
H -1.7222 -0.8907 0.3861
H -0.5081 0.5793 -1.6467
H 0.1352 2.0175 -0.8409
H 3.4065 -1.6383 -0.0619

14
COCc1ncns1 conformer 3, 2.65 kcal/mol
C -1.3222 -0.8499 -1.4310
O -1.7274 -0.5154 -0.1193
C -1.1203 0.6588 0.3556
C 0.3603 0.5057 0.5670
N 0.8971 -0.2776 1.4701
C 2.2518 -0.1908 1.3653
N 2.7947 0.5960 0.4612
S 1.5574 1.3059 -0.3566
H -1.5116 -0.0226 -2.1223
H -0.2619 -1.1105 -1.4722
H -1.9117 -1.7104 -1.7306
H -1.3058 1.4950 -0.3288
H -1.5841 0.8783 1.3144
H 2.8838 -0.7625 2.0272